Calculated positions (Å), a molecule relaxed and distorted. Atoms in the order of the SMILES, hydrogens last

O=C(O)c1cccc(-c2ccncc2)c1:

3.010 eV higher:
24
positions
O 3.636 1.068 0.861
C 3.443 -0.100 0.635
O 4.431 -1.016 0.675
C 2.125 -0.686 0.286
C 1.970 -2.046 0.028
C 0.711 -2.539 -0.291
C -0.381 -1.682 -0.351
C -0.234 -0.317 -0.093
C -1.395 0.596 -0.160
C -1.272 1.889 -0.667
C -2.393 2.708 -0.712
N -3.606 2.337 -0.294
C -3.420 1.184 0.087
C -2.659 0.202 0.277
C 1.031 0.173 0.225
H 5.233 -0.529 0.903
H 2.824 -2.704 0.074
H 0.581 -3.590 -0.503
H -1.353 -2.070 -0.623
H -0.326 2.250 -1.040
H -2.314 3.712 -1.109
H -4.701 0.808 0.534
H -2.817 -0.779 0.703
H 1.182 1.219 0.452

Relaxed:
24
positions
O 3.636 1.068 0.861
C 3.443 -0.100 0.635
O 4.431 -1.016 0.675
C 2.125 -0.686 0.286
C 1.970 -2.046 0.028
C 0.711 -2.539 -0.291
C -0.381 -1.682 -0.351
C -0.234 -0.317 -0.093
C -1.395 0.596 -0.160
C -1.272 1.889 -0.667
C -2.393 2.708 -0.712
N -3.606 2.337 -0.294
C -3.716 1.097 0.190
C -2.659 0.202 0.277
C 1.031 0.173 0.225
H 5.233 -0.529 0.903
H 2.824 -2.704 0.074
H 0.581 -3.590 -0.503
H -1.353 -2.070 -0.623
H -0.326 2.250 -1.040
H -2.314 3.712 -1.109
H -4.701 0.808 0.534
H -2.817 -0.779 0.703
H 1.182 1.219 0.452